Computed heats of reaction (isolated molecules, 298.15 K, ±2 kJ/mol)

| reaction | type | reaction enthalpy (kJ/mol) | ΔG (kJ/mol) | log10 K |
| --- | --- | --- | --- | --- |
| O=C=C(CCl)C(F)F + Cl (hydrogen chloride) → CC(=C=O)C(F)F + ClCl (chlorine) | reverse of the chlorination of a saturated carbon | 110.1 | 107.7 | -18.9 |
| CC(C)=C=O + FCF → CC(=C=O)C(F)F + C (methane) | reverse of the exchange of groups with methane | -32.2 | -27.5 | 4.8 |
| CC(=C=O)C(F)(F)Cl + Cl (hydrogen chloride) → CC(=C=O)C(F)F + ClCl (chlorine) | reverse of the chlorination of a saturated carbon | 121.1 | 116.7 | -20.4 |
| CC(F)F + CC=C=O → CC(=C=O)C(F)F + C (methane) | reverse of the exchange of groups with methane | -3.3 | 3.8 | -0.7 |
| NC(=O)C(=C=O)CCl + Cl (hydrogen chloride) → CC(=C=O)C(N)=O + ClCl (chlorine) | reverse of the chlorination of a saturated carbon | 116.3 | 111.3 | -19.5 |
| CC (ethane) + NC(=O)C=C=O → CC(=C=O)C(N)=O + C (methane) | reverse of the exchange of groups with methane | -13.2 | -11.3 | 2.0 |
| CC(=C=O)C(=O)O + N (ammonia) → CC(=C=O)C(N)=O + O (water) | reverse of the hydrolysis of the C(=O)-N bond | 4.3 | 2.9 | -0.5 |
| CC1CC1 (methylcyclopropane) + CC=C=O → CC(=C=O)C1CC1 + C (methane) | reverse of the exchange of groups with methane | -17.5 | -10.0 | 1.8 |
| CC (ethane) + O=C=CC1CC1 → CC(=C=O)C1CC1 + C (methane) | reverse of the exchange of groups with methane | -14.7 | -12.2 | 2.1 |
| CC(=C=O)C(C)C → CC(=C=O)C1CC1 + [H][H] (hydrogen) | reverse of the opening of the three-membered ring with hydrogen | 155.4 | 121.5 | -21.3 |
| CCCC(C)=C=O → CC(=C=O)C1CC1 + [H][H] (hydrogen) | reverse of the opening of the three-membered ring with hydrogen | 149.2 | 116.5 | -20.4 |
| CC(=C=O)C1CC1Cl + Cl (hydrogen chloride) → CC(=C=O)C1CC1 + ClCl (chlorine) | reverse of the chlorination of a saturated carbon | 118.3 | 116.5 | -20.4 |
| O=C=C(CCl)C1CC1 + Cl (hydrogen chloride) → CC(=C=O)C1CC1 + ClCl (chlorine) | reverse of the chlorination of a saturated carbon | 119.1 | 117.3 | -20.5 |
| CC(=C=O)CO → CC(=C=O)C=O + [H][H] (hydrogen) | reverse of the hydrogenation of the C=O bond | 42.1 | 6.4 | -1.1 |
| CC(=C=O)C(O)C#N → CC(=C=O)C=O + C#N (hydrogen cyanide) | reverse of the addition of hydrogen cyanide to the carbonyl group | 14.8 | -30.1 | 5.3 |
| CC (ethane) + O=C=CC=O → CC(=C=O)C=O + C (methane) | reverse of the exchange of groups with methane | -19.3 | -17.9 | 3.1 |
| CC(=C=O)C(=O)O + O (water) → CC(=C=O)C=O + OO (hydrogen peroxide) | reverse of the oxidation of the C(=O)-H group with hydrogen peroxide | 361.5 | 355.7 | -62.3 |
| CC=C=O + CC=O (acetaldehyde) → CC(=C=O)C=O + C (methane) | reverse of the exchange of groups with methane | -43.0 | -34.3 | 6.0 |
| CC(=C=O)C(O)O → CC(=C=O)C=O + O (water) | reverse of the hydration of the carbonyl group | -1.9 | -48.6 | 8.5 |
| CC(=C=O)C=NO + O (water) → CC(=C=O)C=O + NO (hydroxylamine) | reverse of the oxime formation | 43.0 | 36.0 | -6.3 |